Enthalpies of isomers of C9H17NO (calculated, isolated molecules, 298.15 K, from a machine-learned potential, ±0.9 kJ/mol):

isomer: enthalpy above the lowest of these (kJ/mol)
C1CO[C@@H]2CCNCC[C@H]2C1: 0
C1CO[C@@H]2CCNCC[C@@H]2C1: 6